Geometry (calculated, isolated molecules, Å, at the energy minimum)

40
C15H16N6O2S
C 1.40 3.31 -0.71
H 3.66 4.69 -2.42
H 2.65 1.23 -0.37
H -0.76 -0.91 -2.45
H 0.18 -5.13 4.76
N 1.43 -5.67 1.78
H -1.60 1.51 -3.16
C 2.75 4.50 -1.90
H -2.99 2.17 -2.30
S -1.16 0.03 1.13
H -1.56 -0.94 3.71
C -0.04 1.32 -1.00
N -0.69 -2.78 3.85
O 2.00 1.24 0.33
H 0.47 1.18 -1.97
H 0.51 -0.67 -0.38
H 0.38 2.32 0.85
H -3.18 0.17 -0.93
C -2.12 1.53 -2.19
C -1.00 -1.71 3.19
C -2.55 0.12 -1.82
N 0.02 -2.39 1.12
C -0.39 -0.09 -0.52
H -1.07 3.06 -1.31
C -0.64 -1.49 1.81
C 1.08 -4.56 1.18
O 2.61 3.27 -1.32
H -3.14 -0.32 -2.62
C 0.36 -3.52 1.80
C 0.01 -3.72 3.14
C 0.92 2.05 -0.06
H -1.62 -1.73 -1.15
C -1.33 -0.75 -1.52
C 1.63 5.21 -1.63
N 0.77 4.43 -0.86
C 0.42 -4.93 3.73
H 1.37 -4.46 0.14
H 1.39 6.22 -1.91
N -1.27 2.08 -1.14
N 1.09 -5.86 3.09
SMILES: O[C@@H](c1ncco1)[C@@H]1NCCC[C@@H]1Sc1cnc2cnncc2n1

40
C15H16N6O2S
H 0.52 3.82 -0.10
N 2.64 5.22 -2.17
N -2.83 -0.32 1.74
C 2.98 4.19 -2.90
H -1.73 -2.24 -1.67
C -0.45 -0.89 -0.60
H 3.70 4.36 -3.69
C -1.41 -2.08 -0.64
C -0.79 -3.34 -0.05
H 1.26 -0.21 0.51
C 0.32 -0.72 0.73
H 2.61 -0.17 -3.81
H -1.14 -2.77 1.99
H 0.05 -3.69 -0.66
H 1.56 -2.30 1.00
O -1.62 -0.73 3.55
N 0.69 -1.96 1.39
C 1.36 0.51 -2.15
C -3.64 -0.90 2.71
H -3.08 -1.56 4.78
O -0.61 1.50 1.10
C -0.29 -3.04 1.36
H -2.29 -1.80 -0.06
H 0.32 0.35 2.56
C -2.89 -1.14 3.81
H -1.53 -4.14 -0.03
N 0.98 1.51 -1.38
C -0.37 0.25 1.71
C -1.66 -0.25 2.29
C 2.32 0.69 -3.21
N 2.87 1.84 -3.49
C 1.23 3.88 -0.92
C 2.47 2.88 -2.70
C 1.55 2.72 -1.67
H -0.08 1.54 0.29
H 0.17 -3.92 1.81
S 0.74 -1.10 -1.97
H -4.68 -1.08 2.55
N 1.75 5.06 -1.16
H -1.00 0.02 -0.83
SMILES: O[C@@H](c1ncco1)[C@H]1NCCC[C@@H]1Sc1cnc2cnncc2n1